Calculated heats of reaction (gas phase, 298.15 K, ±3 kJ/mol):

reaction,heat of reaction (kJ/mol)
C=Cc1nc(Br)c[nH]1 + Br = BrCCc1nc(Br)c[nH]1,-66
NC(C(=O)OCF)c1ccccc1 + C = CC(N)c1ccccc1 + O=COCF,33
Cc1cccnc1CC(=O)O + CO = COC(=O)Cc1ncccc1C + O,-17